# Conformers, calculated (isolated molecules, atoms numbered as in the SMILES, hydrogens last, ±0.1 kcal/mol)

## CC(C)(C)[C@]12CCCCC[C@H]1CSC2

conformer: shape | ΔE (kcal/mol)
- 1: C1-C2-C5-C6 57° | 0.00
- 2: C1-C2-C5-C6 47° | 3.69
- 3: C1-C2-C5-C6 -156° | 4.09
- 4: C1-C2-C5-C6 82° | 5.76
- 5: C1-C2-C5-C6 169° | 8.70

## CC(=O)N[C@H]1CN(C(F)(F)F)CN1

- 1: C1-C2-N4-C5 179°; C2-N4-C5-C6 -177°; C6-N7-C8-F9 -60° | 0.00
- 2: C1-C2-N4-C5 172°; C2-N4-C5-C6 67°; C6-N7-C8-F9 -59° | 0.19
- 3: C1-C2-N4-C5 172°; C2-N4-C5-C6 68°; C6-N7-C8-F9 -58° | 0.19
- 4: C1-C2-N4-C5 180°; C2-N4-C5-C6 76°; C6-N7-C8-F9 -179° | 1.14
- 5: C1-C2-N4-C5 176°; C2-N4-C5-C6 78°; C6-N7-C8-F9 -60° | 1.17

## Cc1nncc(CCO)n1

- 1: C5-C6-C7-C8 -153°; C6-C7-C8-O9 -70°; C7-C8-O9-H19 61°; hydrogen bond O9-H···N10 2.10 Å | 0.00
- 2: C5-C6-C7-C8 -99°; C6-C7-C8-O9 64°; C7-C8-O9-H19 -174° | 1.60
- 3: C5-C6-C7-C8 95°; C6-C7-C8-O9 -64°; C7-C8-O9-H19 174° | 1.61
- 4: C5-C6-C7-C8 92°; C6-C7-C8-O9 -65°; C7-C8-O9-H19 174° | 1.62
- 5: C5-C6-C7-C8 -110°; C6-C7-C8-O9 179°; C7-C8-O9-H19 179° | 2.50